## Isomers of C6H12O2S, computed (gas phase, 298.15 K, ±1.7 kJ/mol)

{"isomer": "C[S@](=O)CCC[C@H]1CO1", "enthalpy_above_the_lowest_of_these_kj_per_mol": 211}
{"isomer": "OCCCSC[C@H]1CO1", "enthalpy_above_the_lowest_of_these_kj_per_mol": 169}
{"isomer": "CCC/C=C/S(C)(=O)=O", "enthalpy_above_the_lowest_of_these_kj_per_mol": 105}
{"isomer": "CSCCCOC(C)=O", "enthalpy_above_the_lowest_of_these_kj_per_mol": 0}